# Computed electron affinities of radicals (gas phase, 298.15 K, machine-learned potential, ±0.02 eV)

radical: anion, electron affinity (eV)
- [NH]c1ccc(COB(O)O)cc1: [NH-]c1ccc(COB(O)O)cc1, 1.993
- O=C(O)[CH]COB(O)O: O=C(O)[CH-]COB(O)O, 2.684
- OB(O)OC[S]: OB(O)OC[S-], 2.746
- [O]B(O)OCS: [O-]B(O)OCS, 3.268
- Nc1ccc(COB([O])O)cc1: Nc1ccc(COB([O-])O)cc1, 3.396
- [O]B(O)OCC1CO1: [O-]B(O)OCC1CO1, 3.469
- [O]B(O)OCCF: [O-]B(O)OCCF, 3.509
- [O]B(O)OCCCl: [O-]B(O)OCCCl, 3.599
- [O]B(O)OCC(F)(F)F: [O-]B(O)OCC(F)(F)F, 3.724
- [O]B(O)OCc1ccc(C(F)(F)F)cc1: [O-]B(O)OCc1ccc(C(F)(F)F)cc1, 3.724
- [O]B(O)OCBr: [O-]B(O)OCBr, 3.819
- [O]B(O)OCOC(F)(F)F: [O-]B(O)OCOC(F)(F)F, 3.827
- [O]B(O)OCCC(=O)O: O=C(O)CCOB([O-])O, 3.923
- [O]B(O)OC[N+](=O)[O-]: O=[N+]([O-])COB([O-])O, 3.942
- [O]C(=O)CCOB(O)O: O=C([O-])CCOB(O)O, 4.112